Tautomeric equilibria (computed, gas phase, 298.15 K, ±0.5 kcal/mol)

tautomer A	tautomer B	ΔH (A to B) (kcal/mol)	ΔG (A to B) (kcal/mol)
NC(=O)c1cccnc1C(N)=O	N=C(O)c1cccnc1C(=N)O	26.2	26.9
NC(=O)c1cccnc1C(N)=O	N=C(O)c1ncccc1C(N)=O	11.1	11.5
NC(=O)c1cccnc1C(N)=O	N=C(O)c1cccnc1C(N)=O	10.3	10.6